**Computed electron affinities of radicals (isolated molecules, 298.15 K, ±0.02 eV)**

radical: anion | electron affinity (eV)
NCc1cscc1[S]: NCc1cscc1[S-] | 2.494
CS[CH]C(=O)C=CCCN: CS[CH-]C(=O)C=CCCN | 2.042
CSCC(=O)C=CCC[NH]: CSCC(=O)C=CCC[NH-] | 1.229